## Conformers (computed, gas phase, atoms numbered as in the SMILES, hydrogens last, from a machine-learned potential, ±0.4 kJ/mol)

### O[C@@H](n1cnc(OC(F)(F)F)c1)[C@]12CCCC[C@H]1NCNC2

| conformer | shape | ΔE (kJ/mol) |
| --- | --- | --- |
| 1 | H23-O1-C2-N3 -157°; O1-C2-N3-C4 -140°; N5-C6-O7-C8 47°; C6-O7-C8-F9 164°; O1-C2-C13-C14 177°; C2 on C13 equatorial; C22 on C13 axial; N19 on C18 equatorial; C2 on C13 axial; C14 on C13 equatorial; C17 on C18 axial; hydrogen bond O1-H···N19 1.80 Å | 0.0 |
| 2 | H23-O1-C2-N3 65°; O1-C2-N3-C4 34°; N5-C6-O7-C8 -95°; C6-O7-C8-F9 -63°; O1-C2-C13-C14 -55°; C2 on C13 equatorial; C22 on C13 axial; N19 on C18 equatorial; C2 on C13 axial; C14 on C13 equatorial; C17 on C18 axial | 8.7 |
| 3 | H23-O1-C2-N3 58°; O1-C2-N3-C4 42°; N5-C6-O7-C8 103°; C6-O7-C8-F9 -55°; O1-C2-C13-C14 180°; C2 on C13 equatorial; C22 on C13 axial; N19 on C18 equatorial; C2 on C13 axial; C14 on C13 equatorial; C17 on C18 axial; hydrogen bond N19-H···O1 2.24 Å | 17.1 |
| 4 | H23-O1-C2-N3 56°; O1-C2-N3-C4 -132°; N5-C6-O7-C8 56°; C6-O7-C8-F9 46°; O1-C2-C13-C14 -180°; C2 on C13 equatorial; C22 on C13 axial; N19 on C18 equatorial; C2 on C13 axial; C14 on C13 equatorial; C17 on C18 axial; hydrogen bond N19-H···O1 2.25 Å | 17.2 |
| 5 | H23-O1-C2-N3 -86°; O1-C2-N3-C4 36°; N5-C6-O7-C8 -4°; C6-O7-C8-F9 -60°; O1-C2-C13-C14 -58°; C2 on C13 equatorial; C22 on C13 axial; N19 on C18 equatorial; C2 on C13 axial; C14 on C13 equatorial; C17 on C18 axial | 21.0 |

### C=C[C@@H](O/C=C/c1ccccc1)C(C)(C)C

| conformer | shape | ΔE (kJ/mol) |
| --- | --- | --- |
| 1 | C1-C2-C3-O4 136°; C2-C3-O4-C5 -78°; C3-O4-C5-C6 2°; C5-C6-C7-C8 24°; C2-C3-C13-C14 180° | 0.0 |
| 2 | C1-C2-C3-O4 -13°; C2-C3-O4-C5 -79°; C3-O4-C5-C6 5°; C5-C6-C7-C8 162°; C2-C3-C13-C14 175° | 1.2 |
| 3 | C1-C2-C3-O4 125°; C2-C3-O4-C5 -70°; C3-O4-C5-C6 170°; C5-C6-C7-C8 160°; C2-C3-C13-C14 180° | 1.7 |
| 4 | C1-C2-C3-O4 -11°; C2-C3-O4-C5 -76°; C3-O4-C5-C6 165°; C5-C6-C7-C8 -24°; C2-C3-C13-C14 -66° | 2.0 |

### C=C[C@@H](O/C=C\c1ccccc1)C(C)(C)C

| conformer | shape | ΔE (kJ/mol) |
| --- | --- | --- |
| 1 | C1-C2-C3-O4 -9°; C2-C3-O4-C5 -79°; C3-O4-C5-C6 166°; C5-C6-C7-C8 -1°; C2-C3-C13-C14 174° | 0.0 |
| 2 | C1-C2-C3-O4 -9°; C2-C3-O4-C5 -79°; C3-O4-C5-C6 162°; C5-C6-C7-C8 3°; C2-C3-C13-C14 56° | 0.1 |
| 3 | C1-C2-C3-O4 -10°; C2-C3-O4-C5 -76°; C3-O4-C5-C6 178°; C5-C6-C7-C8 0°; C2-C3-C13-C14 -63° | 0.2 |
| 4 | C1-C2-C3-O4 124°; C2-C3-O4-C5 -69°; C3-O4-C5-C6 -171°; C5-C6-C7-C8 176°; C2-C3-C13-C14 -59° | 0.9 |

### COC(=O)[C@@H]1CCC[C@@H](S)N1

| conformer | shape | ΔE (kJ/mol) |
| --- | --- | --- |
| 1 | C1-O2-C3-O4 1°; O2-C3-C5-C6 -37°; C8-C9-S10-H23 -170°; C3 on C5 equatorial; S10 on C9 axial | 0.0 |
| 2 | C1-O2-C3-O4 0°; O2-C3-C5-C6 155°; C8-C9-S10-H23 62°; C3 on C5 axial; S10 on C9 equatorial | 3.4 |
| 3 | C1-O2-C3-O4 0°; O2-C3-C5-C6 160°; C8-C9-S10-H23 -87°; C3 on C5 axial; S10 on C9 equatorial | 10.2 |
| 4 | C1-O2-C3-O4 -1°; O2-C3-C5-C6 -83°; C8-C9-S10-H23 -36°; C3 on C5 equatorial; S10 on C9 axial | 13.1 |
| 5 | C1-O2-C3-O4 -1°; O2-C3-C5-C6 89°; C8-C9-S10-H23 176°; C3 on C5 equatorial; S10 on C9 axial | 14.5 |

### COC(=O)[C@@H]1CCC[C@H](S)N1

| conformer | shape | ΔE (kJ/mol) |
| --- | --- | --- |
| 1 | C1-O2-C3-O4 1°; O2-C3-C5-C6 -38°; C8-C9-S10-H23 -63°; C3 on C5 equatorial; S10 on C9 equatorial | 0.0 |
| 2 | C1-O2-C3-O4 1°; O2-C3-C5-C6 167°; C8-C9-S10-H23 -63°; C3 on C5 equatorial; S10 on C9 equatorial | 0.6 |
| 3 | C1-O2-C3-O4 -1°; O2-C3-C5-C6 87°; C8-C9-S10-H23 -178°; C3 on C5 equatorial; S10 on C9 equatorial | 6.1 |
| 4 | C1-O2-C3-O4 1°; O2-C3-C5-C6 -34°; C8-C9-S10-H23 166°; C3 on C5 equatorial; S10 on C9 equatorial | 6.4 |
| 5 | C1-O2-C3-O4 1°; O2-C3-C5-C6 167°; C8-C9-S10-H23 163°; C3 on C5 equatorial; S10 on C9 equatorial | 7.6 |

### OCCc1cc(CF)n[nH]1

| conformer | shape | ΔE (kJ/mol) |
| --- | --- | --- |
| 1 | H11-O1-C2-C3 177°; O1-C2-C3-C4 -67°; C2-C3-C4-C5 -131°; C5-C6-C7-F8 66°; hydrogen bond N10-H···O1 2.22 Å | 0.0 |
| 2 | H11-O1-C2-C3 -76°; O1-C2-C3-C4 -64°; C2-C3-C4-C5 -140°; C5-C6-C7-F8 -66°; hydrogen bond N10-H···O1 2.19 Å | 2.3 |
| 3 | H11-O1-C2-C3 81°; O1-C2-C3-C4 -60°; C2-C3-C4-C5 -98°; C5-C6-C7-F8 65° | 5.0 |
| 4 | H11-O1-C2-C3 -178°; O1-C2-C3-C4 -179°; C2-C3-C4-C5 -65°; C5-C6-C7-F8 67° | 11.6 |